Tautomeric equilibria, calculated (gas phase, 298.15 K, ±0.014 to 0.03 eV)

tautomer A,tautomer B,ΔH (A to B) (eV),ΔG (A to B) (eV),B at equilibrium (%)
OCc1c[nH]cn1,OCc1cnc[nH]1,0.029,0.029,24
N=C(O)C(=O)c1ccncc1,NC(=O)C(=O)c1ccncc1,-0.492,-0.513,>99
CSCC(=O)C=[N+]([O-])O,CSCC(=O)C[N+](=O)[O-],-0.232,-0.286,>99
CSCC(O)=C=[N+]([O-])O,CSCC(=O)C[N+](=O)[O-],-1.965,-1.946,>99
CSCC(O)=C[N+](=O)[O-],CSCC(=O)C[N+](=O)[O-],-0.013,-0.061,92
CSC=C(O)C[N+](=O)[O-],CSCC(=O)C[N+](=O)[O-],-0.299,-0.307,>99
C#CCN(C)C(O)=CC1CC1,C#CCN(C)C(=O)CC1CC1,-0.856,-0.891,>99
COCOC(O)=C(N)SC,COCOC(=O)C(N)SC,-0.914,-0.905,>99
COCOC(O)C(=N)SC,COCOC(=O)C(N)SC,-0.616,-0.652,>99
C=CC1=CC(=C(O)O)C=CN1,CCc1cc(C(=O)O)ccn1,-2.021,-2.001,>99
CC=C1C=C(C(=O)O)C=CN1,CCc1cc(C(=O)O)ccn1,-0.848,-0.829,>99
C=CC1=CC(C(=O)O)C=CN1,CCc1cc(C(=O)O)ccn1,-1.347,-1.338,>99
CC(O)=NCB(O)O,CC(=O)NCB(O)O,-0.606,-0.587,>99
C=C(O)NCB(O)O,CC(=O)NCB(O)O,-1.150,-1.169,>99
CCCN=C(O)NCS(C)(=O)=O,CCCNC(=O)NCS(C)(=O)=O,-0.754,-0.764,>99
CCCNC(O)=NCS(C)(=O)=O,CCCNC(=O)NCS(C)(=O)=O,-0.497,-0.536,>99
CC(O)=CC(N)CN(C)C,CC(=O)CC(N)CN(C)C,-0.316,-0.354,>99
C=C(O)CC(N)CN(C)C,CC(=O)CC(N)CN(C)C,-0.442,-0.489,>99
C=CC=CC(=O)CC(=C)O,C=CC=CC(=O)CC(C)=O,-0.476,-0.503,>99
C=CC=CC(O)=CC(C)=O,C=CC=CC(=O)CC(C)=O,0.200,0.179,<1
C=CC=CC(O)=CC(=C)O,C=CC=CC(=O)CC(C)=O,-0.577,-0.615,>99
C=CC=CC(=O)C=C(C)O,C=CC=CC(=O)CC(C)=O,0.165,0.124,<1
N#Cc1ccc(CC(O)=NCC(N)=O)cc1,N#Cc1ccc(CC(=O)NCC(N)=O)cc1,-0.489,-0.505,>99
N#Cc1ccc(C=C(O)NCC(N)=O)cc1,N#Cc1ccc(CC(=O)NCC(N)=O)cc1,-0.941,-0.962,>99
N#Cc1ccc(C=C(O)NCC(=N)O)cc1,N#Cc1ccc(CC(=O)NCC(N)=O)cc1,-1.441,-1.456,>99
N#Cc1ccc(CC(O)=NC=C(N)O)cc1,N#Cc1ccc(CC(=O)NCC(N)=O)cc1,-1.327,-1.311,>99